**Conformers of CC(=O)N[C@H]1CCCCCNC1, computed (isolated molecules, atoms numbered as in the SMILES, hydrogens last, machine-learned potential, ±0.1 kcal/mol)**

| conformer | shape | ΔE (kcal/mol) |
| --- | --- | --- |
| 1 | C1-C2-N4-C5 175°; C2-N4-C5-C6 142° | 0.00 |
| 2 | C1-C2-N4-C5 179°; C2-N4-C5-C6 161° | 1.77 |
| 3 | C1-C2-N4-C5 -176°; C2-N4-C5-C6 80° | 2.75 |
| 4 | C1-C2-N4-C5 178°; C2-N4-C5-C6 159° | 2.91 |
| 5 | C1-C2-N4-C5 174°; C2-N4-C5-C6 -68° | 3.52 |